Acidities of C#Cc1cc(O)on1, computed (isolated molecules, 298.15 K, ±1.9 kJ/mol):

ion formed: atom, deprotonation enthalpy (kJ/mol)
C#Cc1cc([O-])on1: O, 1357.1
[C-]#Cc1cc(O)on1: C, 1526.0